# Reaction enthalpies from bond strengths, computed (isolated molecules, 298.15 K, bond dissociation enthalpies in kcal/mol, ±0.5 kcal/mol)

C#CN1CCC(C#N)CC1 + chloromethane (CCl) → methane (C) + C#CN1CCC(C#N)CC1Cl: ΔH -5.5 kcal/mol
  broken: H-C in C#CN1CCC(C#N)CC1 93.4, C-Cl in chloromethane (CCl) 83.6
  formed: H-C in methane (C) 104.7, C-Cl in C#CN1CCC(C#N)CC1Cl 77.8